Tautomers (computed, isolated molecules, 298.15 K, machine-learned potential, ±0.5 kcal/mol)

| tautomer A | tautomer B | ΔH (A to B) (kcal/mol) | ΔG (A to B) (kcal/mol) |
| --- | --- | --- | --- |
| COP(=O)(O)OC=C(N)O | COP(=O)(O)OCC(N)=O | -27.6 | -27.9 |
| COP(=O)(O)OCC(=N)O | COP(=O)(O)OCC(N)=O | -13.3 | -13.5 |
| C#CC(=N)C(O)OCC(F)(F)F | C#CC(N)C(=O)OCC(F)(F)F | -15.2 | -15.5 |
| C#CC(N)=C(O)OCC(F)(F)F | C#CC(N)C(=O)OCC(F)(F)F | -15.1 | -15.7 |
| CCC1CCCC(=C(C)O)O1 | CCC1CCCC(C(C)=O)O1 | -8.0 | -8.2 |
| C=C(O)C1CCCC(CC)O1 | CCC1CCCC(C(C)=O)O1 | -11.4 | -11.9 |
| CCC=C(O)c1cccc(C(=O)OC)c1 | CCCC(=O)c1cccc(C(=O)OC)c1 | -11.4 | -11.4 |
| CC(N=O)c1ccc(F)cc1 | CC(=NO)c1ccc(F)cc1 | -18.9 | -18.8 |
| CCC1(S)Nc2n[nH]cc21 | CCC1(S)Nc2[nH]ncc21 | 2.5 | 2.6 |
| CCC1(S)N=C2NNC=C21 | CCC1(S)Nc2[nH]ncc21 | -18.8 | -18.6 |
| CC(C)(C)c1cc(C(=N)O)on1 | CC(C)(C)c1cc(C(N)=O)on1 | -12.2 | -12.7 |
| CC(C)(C)CN(C=O)C=[N+]([O-])O | CC(C)(C)CN(C=O)C[N+](=O)[O-] | -12.4 | -12.4 |